# Calculated isomers (isolated molecules, 298.15 K)

## C14H18N2OS2 (±3 kJ/mol)

isomer: ΔH relative to the lowest isomer listed (kJ/mol)
O=C(c1cnsc1)[C@@H]1CC[C@@]23CCS[C@@H]2NCC[C@@H]13: 0.0
C=CNC[C@@H](COCC)c1cc(S)cc2cnsc12: 91.8

## C4H9BO4S (±0.8 kJ/mol)

C/C(=C/S(C)(=O)=O)B(O)O: 0.0
C/C(=C\S(C)(=O)=O)B(O)O: 20.1

## C8H14OS2 (±2 kJ/mol)

C1C[C@@H]2SCSCC[C@H]2CO1: 0.0
CC(=O)CSSCC1CCC1: 20.8
CCO[C@@H]1C[C@H]2S[C@@]2(SC)C1: 34.3

## C7H10NO3P (±2 kJ/mol)

Nc1ccc(CP(=O)(O)O)cc1: 0.0
CCc1cccnc1P(=O)(O)O: 29.8
2-dimethoxyphosphorylpyridine, COP(=O)(OC)c1ccccn1: 153.6
CP(C)[C@@H]1C(=O)NC(=O)[C@H]1C=O: 270.9
CP(C)CC(=O)OC(=O)CC#N: 331.8

## C7H3N7O2S2 (±1.2 kJ/mol)

N#COC(=O)c1nc(/N=C(\N)c2ncns2)ns1: 0.0
N#COC(=O)c1nc(/N=C(/N)c2ncns2)ns1: 31.6

## C16H12FN (±1.2 kJ/mol)

N#Cc1ccc(/C=C/Cc2ccc(F)cc2)cc1: 0.0
N#Cc1ccc(/C=C\Cc2ccc(F)cc2)cc1: 8.3

## C6H10OS2 (±1.7 kJ/mol)

CSC/C=C/C(=O)CS: 0.0
C=C[C@@H](S)O/C=C/SC: 100.9

## C6H10F2O2 (±1.9 kJ/mol)

CCC(=O)C[C@@H](O)C(F)F: 0.0
CCCC(=O)[C@@H](O)C(F)F: 13.2
O=C(CCF)C[C@@H](O)CF: 46.5
COCCC(=O)CC(F)F: 65.5
COC[C@@H](O)/C=C/C(F)F: 127.6
COC/C=C/OCC(F)F: 168.3